Reaction enthalpies from bond strengths, computed (gas phase, 298.15 K, bond dissociation enthalpies in kJ/mol, machine-learned potential, ±2 kJ/mol)

Nc1cc([N+](=O)[O-])nc(Cl)n1 + hydrogen bromide (Br) → NBr + O=[N+]([O-])c1ccnc(Cl)n1; broken N-C in Nc1cc([N+](=O)[O-])nc(Cl)n1 468.2, Br-H in hydrogen bromide (Br) 364.7; formed N-Br in NBr 217.8, C-H in O=[N+]([O-])c1ccnc(Cl)n1 456.1; ΔH 832.9 - 673.9 = 159.0 kJ/mol